Effects of one substituent (calculated, isolated molecules, 298.15 K, from a machine-learned potential, ±2 kJ/mol):

Bond dissociation enthalpy:

substituent: molecule; product; bond dissociation enthalpy (kJ/mol)
cyano: CN(C)CCC(Br)C#N; [CH2]CN(C)C + N#C[CH]Br; 351
formyl: CN(C)CCC(Br)C=O; [CH2]CN(C)C + O=C[CH]Br; 353
carbamoyl: CN(C)CCC(Br)C(N)=O; [CH2]CN(C)C + NC(=O)[CH]Br; 359
ethyl: CCC(Br)CCN(C)C; CC[CH]Br + [CH2]CN(C)C; 376
H: CN(C)CCCBr; [CH2]CN(C)C + [CH2]Br; 378
methoxymethyl: COCC(Br)CCN(C)C; COC[CH]Br + [CH2]CN(C)C; 382
hydroxymethyl: CN(C)CCC(Br)CO; [CH2]CN(C)C + OC[CH]Br; 390

phenyl: CN(C)CNC(=O)Cc1ccccc1; CN(C)CN[C]=O + [CH2]c1ccccc1; 319
mercapto: CN(C)CNC(=O)CS; CN(C)CN[C]=O + [CH2]S; 341
methoxy: COCC(=O)NCN(C)C; [CH2]OC + CN(C)CN[C]=O; 355
hydroxy: CN(C)CNC(=O)CO; CN(C)CN[C]=O + [CH2]O; 358
bromo: CN(C)CNC(=O)CBr; CN(C)CN[C]=O + [CH2]Br; 361
trifluoromethyl: CN(C)CNC(=O)CC(F)(F)F; CN(C)CN[C]=O + [CH2]C(F)(F)F; 368
benzyl: CN(C)CNC(=O)CCc1ccccc1; CN(C)CN[C]=O + [CH2]Cc1ccccc1; 374
aminomethyl: CN(C)CNC(=O)CCN; CN(C)CN[C]=O + [CH2]CN; 377

Deprotonation enthalpy:

substituent: molecule; product; deprotonation enthalpy (kJ/mol)
trifluoromethyl: C#Cc1cccc(S(=O)(=O)NCC(F)(F)F)c1; C#Cc1cccc(S(=O)(=O)[N-]CC(F)(F)F)c1; 1383
carbamoyl: C#Cc1cccc(S(=O)(=O)NCC(N)=O)c1; C#Cc1cccc(S(=O)(=O)[N-]CC(N)=O)c1; 1384
fluoro: C#Cc1cccc(S(=O)(=O)NCF)c1; C#Cc1cccc(S(=O)(=O)[N-]CF)c1; 1395
formyl: C#Cc1cccc(S(=O)(=O)NCC=O)c1; C#Cc1cccc(S(=O)(=O)[N-]CC=O)c1; 1396
hydroxymethyl: C#Cc1cccc(S(=O)(=O)NCCO)c1; C#Cc1cccc(S(=O)(=O)[N-]CCO)c1; 1399
acetyl: C#Cc1cccc(S(=O)(=O)NCC(C)=O)c1; C#Cc1cccc(S(=O)(=O)[N-]CC(C)=O)c1; 1402
methoxycarbonyl: C#Cc1cccc(S(=O)(=O)NCC(=O)OC)c1; C#Cc1cccc(S(=O)(=O)[N-]CC(=O)OC)c1; 1413
amino: C#Cc1cccc(S(=O)(=O)NCN)c1; C#Cc1cccc(S(=O)(=O)[N-]CN)c1; 1414